Calculated conformers (gas phase, atoms numbered as in the SMILES, hydrogens last, from a machine-learned potential, ±0.1 kcal/mol)

CO/C(=C\CCl)C1CC1:

conformer: shape | relative energy (kcal/mol)
1: C1-O2-C3-C4 -144°; C3-C4-C5-Cl6 115°; O2-C3-C7-C8 -93° | 0.00
2: C1-O2-C3-C4 159°; C3-C4-C5-Cl6 107°; O2-C3-C7-C8 -76° | 0.34
3: C1-O2-C3-C4 149°; C3-C4-C5-Cl6 109°; O2-C3-C7-C8 163° | 0.48

CS[C@@H]1CN(C#N)CCO1:

1: C1-S2-C3-C4 -173° | 0.00
2: C1-S2-C3-C4 -176° | 0.37
3: C1-S2-C3-C4 65° | 0.48
4: C1-S2-C3-C4 -77° | 2.14
5: C1-S2-C3-C4 27° | 2.59

OB(O)/C=C/[C@@H](O)F:

1: H9-O1-B2-O3 -180°; O1-B2-O3-H10 0°; O1-B2-C4-C5 179°; C4-C5-C6-O7 -119°; C5-C6-O7-H14 45° | 0.00
2: H9-O1-B2-O3 179°; O1-B2-O3-H10 -1°; O1-B2-C4-C5 176°; C4-C5-C6-O7 11°; C5-C6-O7-H14 -172° | 0.68
3: H9-O1-B2-O3 180°; O1-B2-O3-H10 0°; O1-B2-C4-C5 -179°; C4-C5-C6-O7 116°; C5-C6-O7-H14 47° | 0.79